# Bond dissociation enthalpies, calculated (isolated molecules, 298.15 K, ±0.02 eV)

## CC(=O)CC(=O)c1cccc(C(=O)O)c1

| bond | radicals formed | bond dissociation enthalpy (eV) |
| --- | --- | --- |
| C-C | C[C]=O (acetyl radical) + [CH2]C(=O)c1cccc(C(=O)O)c1 | 3.344 |
| C-C | [CH2]C(C)=O + O=[C]c1cccc(C(=O)O)c1 | 3.392 |
| C-C | [CH3] (methyl radical) + O=[C]CC(=O)c1cccc(C(=O)O)c1 | 3.718 |
| C-H | CC(=O)[CH]C(=O)c1cccc(C(=O)O)c1 + [H] (hydrogen atom) | 3.999 |
| C-H | [CH2]C(=O)CC(=O)c1cccc(C(=O)O)c1 + [H] (hydrogen atom) | 4.184 |
| C-C | CC(=O)C[C]=O + O=C(O)c1c[c]ccc1 | 4.284 |
| C-C | CC(=O)CC(=O)c1c[c]ccc1 + O=[C]O | 4.610 |
| C-O | CC(=O)CC(=O)c1cccc([C]=O)c1 + [OH] (hydroxyl radical) | 4.764 |
| O-H | CC(=O)CC(=O)c1cccc(C([O])=O)c1 + [H] (hydrogen atom) | 4.769 |
| C-H | CC(=O)CC(=O)c1[c]ccc(C(=O)O)c1 + [H] (hydrogen atom) | 4.901 |
| C-H | CC(=O)CC(=O)c1c[c]cc(C(=O)O)c1 + [H] (hydrogen atom) | 4.912 |
| C-H | CC(=O)CC(=O)c1[c]c(C(=O)O)ccc1 + [H] (hydrogen atom) | 4.934 |
| C-H | CC(=O)CC(=O)c1cc[c]c(C(=O)O)c1 + [H] (hydrogen atom) | 4.973 |

## NCC1CCC(C(N)=O)C1

| bond | radicals formed | bond dissociation enthalpy (eV) |
| --- | --- | --- |
| C-C | [CH2]N + NC(=O)C1C[CH]CC1 | 3.535 |
| C-C | NCC1C[CH]CC1 + N[C]=O | 3.724 |
| C-N | [NH2] (amino radical) + [CH2]C1CCC(C(N)=O)C1 | 3.805 |
| C-H | NCC1CC[C](C(N)=O)C1 + [H] (hydrogen atom) | 3.942 |
| C-H | N[CH]C1CCC(C(N)=O)C1 + [H] (hydrogen atom) | 3.961 |
| C-H | NC[C]1CCC(C(N)=O)C1 + [H] (hydrogen atom) | 4.144 |
| C-H | NCC1[CH]C(C(N)=O)CC1 + [H] (hydrogen atom) | 4.150 |
| C-H | NCC1[CH]CC(C(N)=O)C1 + [H] (hydrogen atom) | 4.248 |
| N-H | [NH]CC1CCC(C(N)=O)C1 + [H] (hydrogen atom) | 4.294 |
| C-H | NCC1C[CH]C(C(N)=O)C1 + [H] (hydrogen atom) | 4.301 |
| C-N | NCC1CCC([C]=O)C1 + [NH2] (amino radical) | 4.339 |
| N-H | [NH]C(=O)C1CCC(CN)C1 + [H] (hydrogen atom) | 4.927 |

## N#CCc1cccc(N=[N+]=[N-])c1

| bond | radicals formed | bond dissociation enthalpy (eV) |
| --- | --- | --- |
| C-H | N#C[CH]c1cccc(N=[N+]=[N-])c1 + [H] (hydrogen atom) | 3.588 |
| C-N | N#CCc1c[c]ccc1 + [N]=[N+]=[N-] | 3.835 |
| C-C | [CH2]C#N + [N-]=[N+]=Nc1c[c]ccc1 | 4.125 |
| C-C | [C]#N + [CH2]c1cccc(N=[N+]=[N-])c1 | 4.655 |
| C-H | N#CCc1c[c]cc(N=[N+]=[N-])c1 + [H] (hydrogen atom) | 4.906 |
| C-H | N#CCc1cc[c]c(N=[N+]=[N-])c1 + [H] (hydrogen atom) | 4.949 |
| C-H | N#CCc1[c]ccc(N=[N+]=[N-])c1 + [H] (hydrogen atom) | 4.978 |
| C-H | N#CCc1[c]c(N=[N+]=[N-])ccc1 + [H] (hydrogen atom) | 4.990 |

## CC(C)(CCO)c1ccccc1

| bond | radicals formed | bond dissociation enthalpy (eV) |
| --- | --- | --- |
| C-C | C[C](C)c1ccccc1 + [CH2]CO | 3.264 |
| C-C | [CH3] (methyl radical) + C[C](CCO)c1ccccc1 | 3.281 |
| C-C | [CH2]C(C)(C)c1ccccc1 + [CH2]O | 3.754 |
| C-H | CC(C)(C[CH]O)c1ccccc1 + [H] (hydrogen atom) | 4.043 |
| C-O | [CH2]CC(C)(C)c1ccccc1 + [OH] (hydroxyl radical) | 4.056 |
| C-C | C[C](C)CCO + [c]1ccccc1 (phenyl radical) | 4.264 |
| C-H | CC(C)([CH]CO)c1ccccc1 + [H] (hydrogen atom) | 4.286 |
| C-H | [CH2]C(C)(CCO)c1ccccc1 + [H] (hydrogen atom) | 4.415 |
| O-H | CC(C)(CC[O])c1ccccc1 + [H] (hydrogen atom) | 4.546 |
| C-H | CC(C)(CCO)c1[c]cccc1 + [H] (hydrogen atom) | 4.828 |
| C-H | CC(C)(CCO)c1c[c]ccc1 + [H] (hydrogen atom) | 4.878 |
| C-H | CC(C)(CCO)c1cc[c]cc1 + [H] (hydrogen atom) | 4.905 |